**Calculated electron affinities of radicals (isolated molecules, 298.15 K, machine-learned potential, ±0.7 kcal/mol)**

radical	anion	electron affinity (kcal/mol)
COCN(C1=NN=N[N]1)c1ncc([Si](C)(C)C)nn1	COCN(c1ncc([Si](C)(C)C)nn1)c1nnn[n-]1	87.7
COCN1CCCC2CC(CC[O])CC21	COCN1CCCC2CC(CC[O-])CC21	47.2
COC[N]Nc1nnc(OC(F)(F)F)cc1CF	COC[N-]Nc1nnc(OC(F)(F)F)cc1CF	44.0
COCN[N]c1nnc(OC(F)(F)F)cc1CF	COCN[N-]c1nnc(OC(F)(F)F)cc1CF	50.8
COC[N]c1ccc(C(=O)c2ccc3ncoc3c2)cn1	COC[N-]c1ccc(C(=O)c2ccc3ncoc3c2)cn1	67.5
COCOC(=O)n1cc([N]S(=O)(=O)C2CCN2)nn1	COCOC(=O)n1cc([N-]S(=O)(=O)C2CCN2)nn1	79.6
COCOC(=O)n1cc(NS(=O)(=O)[C]2CCN2)nn1	COCOC(=O)n1cc(NS(=O)(=O)[C-]2CCN2)nn1	36.4
COCOC(F)([N]c1cnn[nH]1)n1nnc(C#N)n1	COCOC(F)([N-]c1cnn[nH]1)n1nnc(C#N)n1	81.4
COCOC(F)(NC1=CN=N[N]1)n1nnc(C#N)n1	COCOC(F)(Nc1cnn[n-]1)n1nnc(C#N)n1	89.4